Deprotonation enthalpies, computed (isolated molecules, 298.15 K, ±0.5 kcal/mol)

CSC1CCC(CC(=O)O)CC1:

| ion formed | atom | deprotonation enthalpy (kcal/mol) |
| --- | --- | --- |
| CSC1CCC(CC(=O)[O-])CC1 | O | 342.6 |
| CSC1CCC([CH-]C(=O)O)CC1 | C | 365.1 |

CSC1CCC(CN)CC1:

| ion formed | atom | deprotonation enthalpy (kcal/mol) |
| --- | --- | --- |
| CSC1CCC(C[NH-])CC1 | N | 392.4 |

CSC1CCC(CO)CC1:

| ion formed | atom | deprotonation enthalpy (kcal/mol) |
| --- | --- | --- |
| CSC1CCC(C[O-])CC1 | O | 371.5 |